# Proton affinities, computed (isolated molecules, 298.15 K, from a machine-learned potential, ±2 kJ/mol)

## C#CCC=CC(=O)CSC

{"ion_formed": "C#CCC=CC(=O)C[SH+]C", "atom": "S", "proton_affinity_kj_per_mol": 859.7}
{"ion_formed": "C#CCC=CC(=[OH+])CSC", "atom": "O", "proton_affinity_kj_per_mol": 858.3}

## Nc1c(C=O)n[nH]c1O

{"ion_formed": "[NH3+]c1c(C=O)n[nH]c1O", "atom": "N", "proton_affinity_kj_per_mol": 883.4}
{"ion_formed": "Nc1c(O)[nH][nH+]c1C=O", "atom": "N", "proton_affinity_kj_per_mol": 883.0}
{"ion_formed": "Nc1c(C=[OH+])n[nH]c1O", "atom": "O", "proton_affinity_kj_per_mol": 865.3}

## COC(=O)c1cc(C)on1

{"ion_formed": "COC(=O)c1cc(C)o[nH+]1", "atom": "N", "proton_affinity_kj_per_mol": 873.0}
{"ion_formed": "COC(=[OH+])c1cc(C)on1", "atom": "O", "proton_affinity_kj_per_mol": 843.7}
{"ion_formed": "C[OH+]C(=O)c1cc(C)on1", "atom": "O", "proton_affinity_kj_per_mol": 769.0}

## CC(O)NC(=O)c1ccccc1

{"ion_formed": "CC(O)NC(=[OH+])c1ccccc1", "atom": "O", "proton_affinity_kj_per_mol": 906.2}

## O=CC1CNCOC1

{"ion_formed": "O=CC1C[NH2+]COC1", "atom": "N", "proton_affinity_kj_per_mol": 924.0}
{"ion_formed": "O=CC1CNC[OH+]C1", "atom": "O", "proton_affinity_kj_per_mol": 852.8}

## N=C(CCC(=O)O)OCc1ccco1

{"ion_formed": "[NH2+]=C(CCC(=O)O)OCc1ccco1", "atom": "N", "proton_affinity_kj_per_mol": 984.6}

## CS(=O)(=O)c1ccc(C#N)cc1Br

{"ion_formed": "CS(=O)(=[OH+])c1ccc(C#N)cc1Br", "atom": "O", "proton_affinity_kj_per_mol": 792.6}
{"ion_formed": "CS(=O)(=O)c1ccc(C#[NH+])cc1Br", "atom": "N", "proton_affinity_kj_per_mol": 778.9}

## NCC(=O)Nc1cccc(C(N)=O)c1

{"ion_formed": "NC(=O)c1cccc(NC(=O)C[NH3+])c1", "atom": "N", "proton_affinity_kj_per_mol": 922.0}
{"ion_formed": "NCC(=O)Nc1cccc(C(N)=[OH+])c1", "atom": "O", "proton_affinity_kj_per_mol": 918.0}
{"ion_formed": "NCC(=[OH+])Nc1cccc(C(N)=O)c1", "atom": "O", "proton_affinity_kj_per_mol": 909.1}

## CN(CC1CC1)C(=O)CCN

{"ion_formed": "CN(CC1CC1)C(=O)CC[NH3+]", "atom": "N", "proton_affinity_kj_per_mol": 983.6}
{"ion_formed": "CN(CC1CC1)C(=[OH+])CCN", "atom": "O", "proton_affinity_kj_per_mol": 983.5}

## O=C1C=CC=CC1C(F)(F)F

{"ion_formed": "[OH+]=C1C=CC=CC1C(F)(F)F", "atom": "O", "proton_affinity_kj_per_mol": 839.8}

## N#CN1CCN(F)CC1

{"ion_formed": "[NH+]#CN1CCN(F)CC1", "atom": "N", "proton_affinity_kj_per_mol": 846.2}
{"ion_formed": "N#CN1CC[NH+](F)CC1", "atom": "N", "proton_affinity_kj_per_mol": 823.8}
{"ion_formed": "N#C[NH+]1CCN(F)CC1", "atom": "N", "proton_affinity_kj_per_mol": 782.3}

## CS(=O)C1C=C(Oc2ccccc2)C1

{"ion_formed": "CS(=[OH+])C1C=C(Oc2ccccc2)C1", "atom": "O", "proton_affinity_kj_per_mol": 915.0}
{"ion_formed": "CS(=O)C1C=C([OH+]c2ccccc2)C1", "atom": "O", "proton_affinity_kj_per_mol": 774.0}